Conformers of C1N[C@@H]2C[C@@H]2CO1, computed (isolated molecules, atoms numbered as in the SMILES, hydrogens last, ±0.4 kJ/mol)

conformer: shape | energy above the lowest (kJ/mol)
1: differs in other angles | 0.00
2: differs in other angles | 7.29